Cube of single atoms of Cl and Na, Na9Cl9, computed

Start (Å):
Na 2.52 -0.08 0.00
Cl 5.29 -0.01 -0.03
Cl 5.51 2.35 0.04
Na 5.68 5.01 -0.03
Cl 3.50 5.65 0.05
Na 0.98 5.50 0.06
Na 0.06 3.87 0.07
Na 0.08 0.02 4.17
Na 3.91 -0.03 5.57
Na 5.65 0.80 5.56
Na 5.52 3.37 5.62
Na 4.99 5.71 5.54
Cl 2.25 5.54 5.60
Cl -0.04 5.13 5.55
Cl -0.00 2.60 5.55
Cl 5.55 0.02 2.75
Cl 5.56 5.61 2.75
Cl -0.01 5.63 2.74

Relaxed: Na9Cl9
Energy released: 29.4 eV, ±2%

---

Pair of linked rings of single atoms of C, C24

Start (Å):
C (3.12, -0.04, 0.03); C (2.53, 1.45, -0.00); C (1.36, 2.42, 0.07); C (0.02, 2.80, 0.09); C (-1.43, 2.66, 0.03); C (-2.53, 1.39, -0.15); C (-2.89, -0.01, -0.03); C (-2.56, -1.49, 0.03); C (-1.36, -2.66, -0.02); C (-0.05, -2.88, 0.04); C (1.41, -2.49, 0.06); C (2.54, -1.48, -0.02); C (6.13, 0.02, 0.07); C (5.57, 0.00, 1.46); C (4.45, -0.01, 2.53); C (3.13, 0.04, 3.01); C (1.47, -0.01, 2.65); C (0.52, 0.05, 1.37); C (0.22, 0.04, -0.05); C (0.46, 0.03, -1.46); C (1.57, -0.05, -2.58); C (3.09, -0.03, -2.93); C (4.49, -0.05, -2.47); C (5.60, -0.03, -1.45)

Relaxed: 2 C12
Energy released: 2826 kJ/mol, ±2%

Relaxed positions (Å):
C (2.78, 0.47, -0.20); C (2.51, 1.67, -0.14); C (1.45, 2.55, 0.05); C (0.25, 2.78, 0.25); C (-1.02, 2.28, 0.46); C (-1.81, 1.32, 0.59); C (-2.06, -0.04, 0.62); C (-1.67, -1.22, 0.54); C (-0.66, -2.15, 0.36); C (0.54, -2.38, 0.16); C (1.84, -1.94, -0.06); C (2.53, -0.92, -0.17); C (5.12, -0.67, 0.10); C (4.71, -0.57, 1.27); C (3.69, -0.37, 2.19); C (2.49, -0.14, 2.39); C (1.20, 0.09, 1.93); C (0.53, 0.19, 0.90); C (0.30, 0.20, -0.49); C (0.59, 0.12, -1.69); C (1.66, -0.09, -2.56); C (2.86, -0.32, -2.76); C (4.12, -0.54, -2.23); C (4.89, -0.66, -1.26)

Heated to 2200 K, 1.5 ps at each temperature: C24

---

Spider of single atoms of C, C39

Start (Å):
C (1.77, -0.00, 0.02); C (1.06, 1.32, -0.06); C (-0.37, 1.67, 0.01); C (-1.50, 0.79, 0.13); C (-1.48, -0.62, 0.05); C (-0.39, -1.54, 0.01); C (0.96, -1.52, -0.03); C (3.01, 1.27, 0.87); C (4.47, 1.89, 1.46); C (5.43, 2.23, 0.02); C (6.34, 2.68, -1.15); C (1.22, 3.18, 0.77); C (1.71, 4.36, 1.33); C (2.34, 5.39, 0.06); C (2.59, 6.44, -1.08); C (-1.30, 2.98, 0.96); C (-1.80, 4.36, 1.41); C (-2.31, 5.25, 0.11); C (-2.66, 6.47, -1.25); C (-3.06, 1.18, 0.85); C (-4.49, 1.70, 1.37); C (-5.34, 2.20, 0.16); C (-6.40, 2.53, -1.14); C (-3.00, -1.39, 0.78); C (-4.35, -1.85, 1.28); C (-5.37, -2.38, 0.12); C (-6.46, -2.69, -1.07); C (-1.37, -3.04, 0.85); C (-1.78, -4.46, 1.45); C (-2.25, -5.43, 0.09); C (-2.59, -6.44, -1.19); C (1.25, -3.07, 0.81); C (1.92, -4.26, 1.43); C (2.33, -5.31, -0.00); C (2.65, -6.42, -1.17); C (3.02, -1.31, 0.74); C (4.36, -1.70, 1.39); C (5.37, -2.14, 0.08); C (6.41, -2.64, -1.16)

Relaxed: C39
Energy released: 2091 kcal/mol, ±2%

Relaxed positions (Å):
C (1.33, -0.28, 0.31); C (0.75, 0.99, 0.30); C (-0.55, 1.54, 0.22); C (-1.69, 0.75, 0.11); C (-1.59, -0.70, 0.08); C (-0.52, -1.76, 0.14); C (0.84, -1.62, 0.25); C (3.04, 1.26, 0.49); C (4.24, 1.81, 0.61); C (5.39, 2.35, 0.72); C (6.56, 2.89, 0.85); C (1.75, 1.95, 0.40); C (1.14, 3.25, 0.40); C (1.74, 4.46, 0.48); C (2.34, 5.58, 0.58); C (-0.33, 2.98, 0.28); C (-1.25, 3.94, 0.25); C (-2.09, 4.91, 0.23); C (-2.96, 5.86, 0.22); C (-2.98, 1.32, 0.03); C (-4.17, 1.59, -0.05); C (-5.51, 1.26, -0.16); C (-6.91, 1.03, -0.27); C (-2.58, -1.68, -0.01); C (-3.97, -1.57, -0.12); C (-5.11, -1.12, -0.19); C (-5.96, -0.03, -0.23); C (-1.58, -2.77, 0.04); C (-1.56, -4.11, 0.02); C (-1.16, -5.30, 0.04); C (-0.17, -6.17, 0.10); C (2.07, -2.42, 0.33); C (2.12, -3.78, 0.31); C (1.94, -5.01, 0.28); C (1.08, -6.01, 0.20); C (2.69, -0.17, 0.42); C (3.24, -1.51, 0.44); C (4.53, -1.87, 0.54); C (5.78, -2.16, 0.64)